## Geometry and vibrations (calculated, isolated molecules, Å, at the energy minimum)

### N[C@@H]1CCC(=O)[C@H](Br)C1, C6H10BrNO

19
N[C@@H]1CCC(=O)[C@H](Br)C1 C6H10BrNO
N -0.912 -0.009 -2.225
C -0.085 0.181 -1.040
C 0.391 -1.171 -0.534
C 1.204 -1.025 0.754
C 0.410 -0.284 1.809
O 0.203 -0.728 2.910
C -0.116 1.057 1.315
Br -1.160 1.963 2.662
C -0.920 0.873 0.032
H -0.380 -0.458 -2.959
H -1.224 0.881 -2.590
H 0.801 0.804 -1.236
H -0.486 -1.797 -0.355
H 0.993 -1.669 -1.296
H 2.112 -0.451 0.548
H 1.494 -1.988 1.166
H 0.742 1.704 1.125
H -1.262 1.848 -0.319
H -1.806 0.268 0.236

Harmonic vibrations (cm^-1): 70, 122, 167, 209, 232, 260, 288, 352, 415, 462, 490, 540, 705, 718, 794, 834, 854, 909, 959, 986, 1057, 1066, 1077, 1110, 1135, 1151, 1208, 1239, 1270, 1280, 1324, 1333, 1344, 1358, 1412, 1427, 1479, 1494, 1509, 1659, 1792, 2940, 3033, 3040, 3049, 3073, 3089, 3104, 3127, 3501, 3588
Zero-point energy: 416.5 kJ/mol
Entropy at 298.15 K (vibrations below 60 cm^-1 counted as 60): 398.0 J/(mol K)
Rotational constants (GHz): 1.928, 0.706, 0.541

### N[C@@H]1CCC(=O)[C@@H](Cl)C1, C6H10ClNO

19
N[C@@H]1CCC(=O)[C@@H](Cl)C1 C6H10ClNO
N 1.708 1.549 -0.654
C 0.910 0.499 -0.026
C 0.543 -0.545 -1.072
C -0.349 -1.640 -0.479
C -1.576 -1.025 0.144
O -2.707 -1.341 -0.140
C -1.310 0.106 1.129
Cl -0.628 -0.622 2.626
C -0.353 1.131 0.543
H 2.559 1.158 -1.039
H 1.991 2.235 0.034
H 1.441 -0.006 0.790
H 0.030 -0.043 -1.895
H 1.449 -0.995 -1.483
H 0.197 -2.174 0.301
H -0.670 -2.357 -1.230
H -2.260 0.545 1.417
H -0.869 1.650 -0.269
H -0.107 1.873 1.304

Harmonic vibrations (cm^-1): 79, 122, 167, 222, 245, 301, 328, 393, 427, 467, 510, 569, 713, 734, 775, 822, 866, 923, 948, 978, 1038, 1073, 1082, 1127, 1146, 1177, 1242, 1256, 1279, 1294, 1302, 1334, 1356, 1368, 1420, 1433, 1478, 1480, 1506, 1660, 1781, 2988, 3033, 3038, 3052, 3086, 3089, 3131, 3136, 3495, 3580
Zero-point energy: 419.0 kJ/mol
Entropy at 298.15 K (vibrations below 60 cm^-1 counted as 60): 385.6 J/(mol K)
Rotational constants (GHz): 1.789, 1.185, 0.880

### N[C@@H]1CCC(=O)[C@@H](F)C1, C6H10FNO

19
N[C@@H]1CCC(=O)[C@@H](F)C1 C6H10FNO
N 1.897 0.107 -0.285
C 0.860 0.348 0.721
C 0.146 -0.963 1.035
C -0.613 -1.510 -0.178
C -1.560 -0.463 -0.714
O -2.749 -0.628 -0.838
C -0.875 0.850 -1.045
F -1.791 1.788 -1.457
C -0.131 1.373 0.178
H 2.392 0.965 -0.489
H 2.584 -0.546 0.071
H 1.272 0.744 1.657
H -0.553 -0.790 1.856
H 0.868 -1.704 1.384
H -1.189 -2.398 0.072
H 0.103 -1.757 -0.964
H -0.175 0.672 -1.863
H -0.866 1.614 0.948
H 0.379 2.299 -0.090

Harmonic vibrations (cm^-1): 86, 134, 200, 269, 276, 338, 349, 380, 438, 471, 581, 631, 725, 762, 831, 861, 911, 936, 965, 1018, 1058, 1083, 1112, 1133, 1141, 1151, 1228, 1247, 1275, 1325, 1346, 1363, 1382, 1403, 1409, 1420, 1474, 1493, 1504, 1659, 1796, 2990, 3041, 3048, 3056, 3067, 3086, 3098, 3130, 3497, 3582
Zero-point energy: 423.2 kJ/mol
Entropy at 298.15 K (vibrations below 60 cm^-1 counted as 60): 372.9 J/(mol K)
Rotational constants (GHz): 2.416, 1.468, 1.064

### N[C@@H]1CCC(=O)[C@H](F)C1, C6H10FNO

19
N[C@@H]1CCC(=O)[C@H](F)C1 C6H10FNO
N 1.061 -0.267 2.127
C 0.749 -0.165 0.707
C 0.238 1.237 0.402
C -0.168 1.371 -1.068
C -1.174 0.306 -1.438
O -2.252 0.539 -1.927
C -0.715 -1.104 -1.102
F -1.703 -2.015 -1.380
C -0.321 -1.193 0.363
H 1.405 -1.191 2.352
H 1.790 0.388 2.377
H 1.625 -0.353 0.067
H 1.005 1.975 0.642
H -0.618 1.436 1.049
H -0.605 2.343 -1.284
H 0.714 1.244 -1.702
H 0.144 -1.338 -1.740
H 0.029 -2.204 0.573
H -1.202 -1.009 0.981

Harmonic vibrations (cm^-1): 82, 142, 208, 245, 276, 293, 370, 390, 418, 490, 503, 598, 710, 756, 841, 859, 904, 933, 991, 1057, 1065, 1081, 1121, 1134, 1149, 1169, 1245, 1259, 1278, 1308, 1332, 1352, 1357, 1402, 1419, 1428, 1478, 1496, 1512, 1660, 1800, 2940, 3024, 3034, 3042, 3047, 3090, 3100, 3127, 3500, 3587
Zero-point energy: 422.3 kJ/mol
Entropy at 298.15 K (vibrations below 60 cm^-1 counted as 60): 375.4 J/(mol K)
Rotational constants (GHz): 2.583, 1.308, 0.937

### N[C@@H]1CCC(=O)[C@@H](O)C1, C6H11NO2

20
N[C@@H]1CCC(=O)[C@@H](O)C1 C6H11NO2
N -1.769 -0.998 0.225
C -0.349 -1.126 0.559
C 0.037 -0.025 1.544
C -0.092 1.372 0.924
C 0.682 1.435 -0.361
O 1.548 2.253 -0.596
C 0.353 0.361 -1.376
O 1.196 0.457 -2.493
C 0.484 -1.011 -0.713
H -2.033 -1.702 -0.452
H -2.338 -1.157 1.046
H -0.118 -2.091 1.026
H -0.587 -0.087 2.437
H 1.068 -0.190 1.864
H -1.142 1.559 0.693
H 0.271 2.148 1.595
H -0.690 0.512 -1.672
H 1.742 1.240 -2.337
H 1.537 -1.174 -0.474
H 0.198 -1.777 -1.436

Harmonic vibrations (cm^-1): 92, 136, 199, 268, 304, 339, 358, 379, 433, 458, 477, 592, 637, 727, 764, 829, 864, 911, 936, 964, 1014, 1056, 1074, 1118, 1133, 1141, 1158, 1224, 1249, 1276, 1302, 1328, 1346, 1381, 1384, 1402, 1417, 1452, 1473, 1491, 1502, 1658, 1768, 2984, 3023, 3040, 3046, 3059, 3085, 3093, 3130, 3497, 3582, 3709
Zero-point energy: 456.2 kJ/mol
Entropy at 298.15 K (vibrations below 60 cm^-1 counted as 60): 374.4 J/(mol K)
Rotational constants (GHz): 2.496, 1.470, 1.081

### N[C@@H]1CCC(=O)[C@H](O)C1, C6H11NO2

20
N[C@@H]1CCC(=O)[C@H](O)C1 C6H11NO2
N -0.716 2.033 1.310
C -0.690 0.796 0.538
C -0.132 -0.322 1.408
C -0.021 -1.637 0.629
C 0.755 -1.424 -0.642
O 1.724 -2.078 -0.965
C 0.278 -0.284 -1.521
O 1.123 -0.118 -2.624
C 0.193 0.992 -0.686
H -1.064 2.797 0.744
H -1.341 1.945 2.101
H -1.691 0.492 0.194
H 0.852 -0.014 1.766
H -0.764 -0.468 2.285
H -1.021 -1.983 0.355
H 0.464 -2.418 1.210
H -0.732 -0.550 -1.861
H 1.776 -0.830 -2.562
H 1.197 1.275 -0.363
H -0.187 1.796 -1.318

Harmonic vibrations (cm^-1): 88, 146, 206, 248, 294, 302, 381, 395, 413, 447, 492, 514, 611, 715, 756, 841, 862, 907, 934, 990, 1051, 1065, 1083, 1116, 1129, 1154, 1176, 1248, 1256, 1278, 1286, 1317, 1332, 1354, 1383, 1414, 1427, 1449, 1478, 1495, 1510, 1659, 1774, 2939, 2977, 3036, 3042, 3045, 3090, 3097, 3125, 3498, 3585, 3712
Zero-point energy: 455.3 kJ/mol
Entropy at 298.15 K (vibrations below 60 cm^-1 counted as 60): 376.6 J/(mol K)
Rotational constants (GHz): 2.679, 1.310, 0.949